Geometry and vibrations (computed, gas phase, Å, at the energy minimum)

OCC[C@@H](OC(F)(F)F)c1ccccc1, C10H11F3O2:

Harmonic vibrations (cm^-1): 26, 28, 50, 54, 84, 116, 177, 203, 213, 228, 291, 308, 400, 408, 451, 467, 497, 543, 615, 620, 632, 657, 686, 711, 771, 801, 860, 866, 906, 924, 944, 990, 1007, 1018, 1028, 1049, 1087, 1093, 1106, 1119, 1173, 1187, 1198, 1199, 1238, 1258, 1274, 1298, 1315, 1324, 1341, 1360, 1407, 1420, 1454, 1468, 1491, 1530, 1534, 1636, 1656, 3024, 3053, 3071, 3093, 3110, 3173, 3182, 3191, 3200, 3209, 3867
Zero-point energy: 526.2 kJ/mol
Entropy at 298.15 K (vibrations below 60 cm^-1 counted as 60): 500.3 J/(mol K)
Rotational constants (GHz): 0.797, 0.434, 0.338

26
OCC[C@@H](OC(F)(F)F)c1ccccc1 C10H11F3O2
C 0.316 0.143 0.528
C 0.664 -0.795 2.842
H -1.868 1.569 -0.160
H -3.266 1.335 -2.186
H -2.660 -0.321 -3.922
C 2.386 1.190 0.092
C -1.610 0.838 -0.916
H 0.642 0.630 4.179
C 0.000 -0.982 1.497
F 1.831 1.987 -0.826
H 0.130 1.099 1.017
H -1.082 -1.018 1.632
O 1.737 0.033 0.244
O 0.105 0.375 3.428
H -0.653 -1.738 -3.624
C -0.145 -0.892 -1.722
F 2.437 1.900 1.229
H 1.743 -0.688 2.716
F 3.628 0.927 -0.279
H 0.474 -1.669 3.470
H 0.312 -1.928 1.052
C -0.484 0.039 -0.742
H 0.739 -1.502 -1.596
C -2.055 -0.222 -3.032
C -2.396 0.707 -2.056
C -0.926 -1.019 -2.864

S[C@@H](c1ccccc1)C1CC1, C10H12S:

Harmonic vibrations (cm^-1): 32, 62, 104, 152, 182, 231, 266, 297, 372, 390, 410, 525, 608, 626, 709, 744, 762, 802, 819, 830, 857, 869, 919, 934, 974, 987, 993, 1005, 1019, 1050, 1052, 1076, 1097, 1134, 1171, 1174, 1199, 1200, 1218, 1228, 1251, 1287, 1342, 1364, 1425, 1475, 1489, 1517, 1531, 1633, 1651, 2701, 3055, 3144, 3148, 3167, 3169, 3178, 3188, 3196, 3207, 3231, 3244
Zero-point energy: 500.5 kJ/mol
Entropy at 298.15 K (vibrations below 60 cm^-1 counted as 60): 425.7 J/(mol K)
Rotational constants (GHz): 1.584, 0.638, 0.547

23
S[C@@H](c1ccccc1)C1CC1 C10H12S
C -0.438 1.758 -0.081
H 0.450 2.287 -0.406
H -1.772 -1.350 -0.049
H -3.419 2.316 1.433
C -1.473 2.456 0.537
H -0.593 -0.215 -2.983
H 1.393 0.369 -1.190
C 1.224 -1.388 -0.018
H 2.552 0.093 0.955
H 2.272 -1.414 1.938
H -1.387 3.522 0.689
C -2.612 1.780 0.954
C -2.712 0.406 0.748
H -3.598 -0.125 1.068
C -0.530 0.385 -0.290
H 3.190 -1.304 -1.029
C -1.681 -0.286 0.128
S 0.125 -1.219 -2.466
C 0.617 -0.352 -0.929
C 2.655 -1.789 -0.226
H 2.924 -2.820 -0.057
H 0.542 -2.161 0.309
C 2.270 -0.950 0.964